Calculated conformers (isolated molecules, atoms numbered as in the SMILES, hydrogens last, ±0.1 kcal/mol)

**CN(C)c1nc(CN)co1**

| conformer | shape | ΔE (kcal/mol) |
| --- | --- | --- |
| 1 | C1-N2-C4-N5 -14°; N5-C6-C7-N8 58°; C6-C7-N8-H19 -56° | 0.00 |
| 2 | C1-N2-C4-N5 14°; N5-C6-C7-N8 169°; C6-C7-N8-H19 -71° | 0.71 |
| 3 | C1-N2-C4-N5 -156°; N5-C6-C7-N8 168°; C6-C7-N8-H19 173° | 0.74 |
| 4 | C1-N2-C4-N5 -155°; N5-C6-C7-N8 60°; C6-C7-N8-H19 -169° | 0.90 |

**C#C[C@H]1CC[C@H](/C=N/c2cncnc2)C1**

| conformer | shape | ΔE (kcal/mol) |
| --- | --- | --- |
| 1 | C5-C6-C7-N8 -113°; C7-N8-C9-C10 -48° | 0.00 |
| 2 | C5-C6-C7-N8 -112°; C7-N8-C9-C10 46° | 0.06 |
| 3 | C5-C6-C7-N8 -116°; C7-N8-C9-C10 -47° | 0.08 |
| 4 | C5-C6-C7-N8 118°; C7-N8-C9-C10 136° | 0.20 |
| 5 | C5-C6-C7-N8 -4°; C7-N8-C9-C10 136° | 0.23 |

**C#CCCc1cccc(CC)c1**

| conformer | shape | ΔE (kcal/mol) |
| --- | --- | --- |
| 1 | C2-C3-C4-C5 180°; C3-C4-C5-C6 -90°; C8-C9-C10-C11 -89° | 0.00 |
| 2 | C2-C3-C4-C5 180°; C3-C4-C5-C6 86°; C8-C9-C10-C11 -97° | 0.03 |
| 3 | C2-C3-C4-C5 -66°; C3-C4-C5-C6 -88°; C8-C9-C10-C11 90° | 0.10 |
| 4 | C2-C3-C4-C5 64°; C3-C4-C5-C6 82°; C8-C9-C10-C11 83° | 0.29 |

**C=C[C@H](C[C@@H](C=C)[C@H]1CO1)C1CCC1**

| conformer | shape | ΔE (kcal/mol) |
| --- | --- | --- |
| 1 | C1-C2-C3-C4 -122°; C2-C3-C4-C5 64°; C3-C4-C5-C6 64°; C4-C5-C6-C7 -123°; C4-C5-C8-C9 90° | 0.00 |
| 2 | C1-C2-C3-C4 -123°; C2-C3-C4-C5 63°; C3-C4-C5-C6 64°; C4-C5-C6-C7 -117°; C4-C5-C8-C9 -146° | 0.70 |
| 3 | C1-C2-C3-C4 -125°; C2-C3-C4-C5 57°; C3-C4-C5-C6 62°; C4-C5-C6-C7 105°; C4-C5-C8-C9 -26° | 1.22 |
| 4 | C1-C2-C3-C4 -120°; C2-C3-C4-C5 175°; C3-C4-C5-C6 176°; C4-C5-C6-C7 -115°; C4-C5-C8-C9 -142° | 2.08 |
| 5 | C1-C2-C3-C4 -112°; C2-C3-C4-C5 -75°; C3-C4-C5-C6 66°; C4-C5-C6-C7 -134°; C4-C5-C8-C9 90° | 2.38 |

**C=C[C@@H](C[C@@H](C=C)C1CCC1)[C@@H]1CO1**

| conformer | shape | ΔE (kcal/mol) |
| --- | --- | --- |
| 1 | C1-C2-C3-C4 -2°; C2-C3-C4-C5 -174°; C3-C4-C5-C6 63°; C4-C5-C6-C7 -130°; C4-C5-C8-C9 66° | 0.00 |
| 2 | C1-C2-C3-C4 0°; C2-C3-C4-C5 -178°; C3-C4-C5-C6 68°; C4-C5-C6-C7 14°; C4-C5-C8-C9 65° | 1.25 |
| 3 | C1-C2-C3-C4 113°; C2-C3-C4-C5 -178°; C3-C4-C5-C6 56°; C4-C5-C6-C7 -126°; C4-C5-C8-C9 -68° | 1.30 |
| 4 | C1-C2-C3-C4 -119°; C2-C3-C4-C5 -154°; C3-C4-C5-C6 69°; C4-C5-C6-C7 -120°; C4-C5-C8-C9 171° | 1.47 |
| 5 | C1-C2-C3-C4 125°; C2-C3-C4-C5 -59°; C3-C4-C5-C6 176°; C4-C5-C6-C7 -121°; C4-C5-C8-C9 -172° | 2.56 |

**CN(C)/C=C/[C@H](O)[C@@H]1CO1**

| conformer | shape | ΔE (kcal/mol) |
| --- | --- | --- |
| 1 | C1-N2-C4-C5 -9°; C4-C5-C6-O7 -115°; C5-C6-O7-H20 -72°; C5-C6-C8-C9 151° | 0.00 |
| 2 | C1-N2-C4-C5 -9°; C4-C5-C6-O7 -123°; C5-C6-O7-H20 -171°; C5-C6-C8-C9 -106° | 0.17 |
| 3 | C1-N2-C4-C5 -149°; C4-C5-C6-O7 -3°; C5-C6-O7-H20 -178°; C5-C6-C8-C9 -100° | 0.49 |
| 4 | C1-N2-C4-C5 8°; C4-C5-C6-O7 -2°; C5-C6-O7-H20 -78°; C5-C6-C8-C9 157°; hydrogen bond O7-H···O10 2.19 Å | 0.55 |
| 5 | C1-N2-C4-C5 9°; C4-C5-C6-O7 -124°; C5-C6-O7-H20 46°; C5-C6-C8-C9 9° | 1.49 |